## Tautomeric equilibria, computed (isolated molecules, 298.15 K, from a machine-learned potential, ±2 kJ/mol)

tautomer A	tautomer B	ΔH (A to B) (kJ/mol)	ΔG (A to B) (kJ/mol)	B at equilibrium (%)
N=c1[nH]cccc1-c1ccco1	Nc1ncccc1-c1ccco1	-60.1	-59.3	>99